# Geometry (computed, isolated molecules, Å, at the energy minimum)

19
C5H7F3O4
O 1.341 -1.488 2.009
F -1.989 1.498 -3.100
C 0.220 0.354 -0.089
O -0.983 0.547 -0.661
O 0.953 1.211 0.314
H 1.865 -2.326 0.212
O 0.429 -0.961 -0.063
H 0.901 -3.513 1.936
F 0.059 2.057 -2.752
H 0.406 -2.624 3.394
C 1.601 -1.370 0.665
H 2.378 -0.624 0.542
H -0.509 -2.428 1.883
H -0.715 2.568 -0.284
C -1.344 1.901 -0.867
C -1.192 2.240 -2.332
H -2.389 2.012 -0.593
C 0.481 -2.577 2.313
F -1.513 3.522 -2.526

Structure: COCOC(=O)OCC(F)(F)F

20
C6H9NO4
C 2.907 -0.358 1.751
H -2.937 -1.321 -1.779
H -2.518 1.072 -1.174
H 2.446 -1.061 1.058
H -2.842 -0.273 -3.192
O 0.079 -0.022 1.416
H -0.991 1.026 -2.065
H 0.513 1.735 2.416
O -0.443 1.868 0.274
C 0.924 0.739 2.294
C -1.209 -1.540 -2.929
H 2.946 -0.805 2.747
C -0.468 0.678 0.419
N -0.365 -2.189 -3.377
O 2.193 0.870 1.785
H 3.913 -0.124 1.419
C -1.714 0.425 -1.518
H 0.911 0.166 3.222
O -1.077 -0.189 -0.396
C -2.268 -0.699 -2.371

Structure: COCOC(=O)OCCC#N